# Conformers of CN(CC#N)C(=O)CCN, computed (isolated molecules, atoms numbered as in the SMILES, hydrogens last, ±0.1 kcal/mol)

| conformer | shape | ΔE (kcal/mol) |
| --- | --- | --- |
| 1 | C1-N2-C3-C4 64°; C1-N2-C6-O7 -169°; N2-C6-C8-C9 175°; C6-C8-C9-N10 -66°; C8-C9-N10-H20 -169° | 0.00 |
| 2 | C1-N2-C3-C4 62°; C1-N2-C6-O7 -171°; N2-C6-C8-C9 -177°; C6-C8-C9-N10 67°; C8-C9-N10-H20 -73° | 0.20 |
| 3 | C1-N2-C3-C4 63°; C1-N2-C6-O7 -167°; N2-C6-C8-C9 175°; C6-C8-C9-N10 -65°; C8-C9-N10-H20 -58° | 1.07 |
| 4 | C1-N2-C3-C4 63°; C1-N2-C6-O7 -170°; N2-C6-C8-C9 180°; C6-C8-C9-N10 -177°; C8-C9-N10-H20 -69° | 1.89 |
| 5 | C1-N2-C3-C4 76°; C1-N2-C6-O7 11°; N2-C6-C8-C9 178°; C6-C8-C9-N10 -66°; C8-C9-N10-H20 61° | 2.03 |